# Calculated vibrations (isolated molecules, harmonic)

## S/C(=C/C1CCC1)[C@]12CCCC[C@@H]1CSCS2, C14H22S3

Harmonic vibrations (cm^-1): 22, 58, 89, 104, 110, 128, 138, 172, 179, 220, 242, 261, 275, 288, 297, 324, 340, 362, 384, 399, 425, 451, 461, 478, 540, 552, 629, 648, 693, 755, 780, 784, 790, 796, 806, 826, 852, 877, 882, 896, 912, 921, 939, 943, 952, 970, 989, 992, 1012, 1036, 1072, 1096, 1102, 1108, 1126, 1134, 1155, 1171, 1189, 1205, 1214, 1231, 1240, 1246, 1257, 1272, 1273, 1283, 1295, 1310, 1320, 1343, 1352, 1370, 1376, 1388, 1395, 1398, 1424, 1430, 1466, 1482, 1486, 1488, 1492, 1495, 1506, 1516, 1640, 2672, 3013, 3022, 3028, 3037, 3039, 3045, 3054, 3057, 3064, 3070, 3077, 3085, 3101, 3108, 3112, 3115, 3115, 3128, 3134, 3152, 3187
Zero-point energy: 209.8 kcal/mol
Entropy at 298.15 K (vibrations below 60 cm^-1 counted as 60): 549.8 J/(mol K)
Rotational constants (GHz): 0.395, 0.308, 0.272

## S[C@H](C/N=C/c1ncccn1)Oc1ccc(Nc2ncno2)cc1, C15H14N6O2S

Harmonic vibrations (cm^-1): 24, 37, 43, 52, 65, 71, 82, 100, 125, 128, 167, 188, 222, 250, 284, 291, 319, 323, 347, 366, 383, 401, 410, 425, 460, 485, 504, 513, 542, 575, 626, 634, 641, 645, 683, 715, 734, 758, 778, 792, 806, 815, 822, 856, 878, 881, 893, 893, 934, 943, 956, 972, 977, 983, 1002, 1007, 1011, 1021, 1025, 1034, 1068, 1094, 1100, 1122, 1130, 1189, 1206, 1218, 1234, 1246, 1257, 1271, 1281, 1289, 1317, 1326, 1338, 1357, 1376, 1389, 1392, 1448, 1460, 1469, 1471, 1491, 1551, 1572, 1606, 1616, 1631, 1661, 1676, 1713, 2668, 2995, 3060, 3082, 3109, 3174, 3180, 3183, 3203, 3223, 3223, 3246, 3262, 3631
Zero-point energy: 178.3 kcal/mol
Entropy at 298.15 K (vibrations below 60 cm^-1 counted as 60): 619.3 J/(mol K)
Rotational constants (GHz): 0.441, 0.165, 0.151

## S[C@H](O[C@@H]1CN1)c1cnns1, C5H7N3OS2

Harmonic vibrations (cm^-1): 33, 49, 86, 113, 162, 212, 262, 302, 330, 360, 477, 522, 556, 606, 645, 684, 747, 789, 824, 880, 893, 903, 926, 955, 986, 1018, 1085, 1121, 1126, 1152, 1191, 1242, 1271, 1288, 1292, 1305, 1324, 1336, 1424, 1512, 1534, 2698, 3046, 3142, 3164, 3243, 3250, 3529
Zero-point energy: 79.5 kcal/mol
Entropy at 298.15 K (vibrations below 60 cm^-1 counted as 60): 434.0 J/(mol K)
Rotational constants (GHz): 1.433, 0.573, 0.433

## S[C@H](O[C@H]1CSCN1)O[C@H]1CCCCC[C@H]2CCNCC[C@H]21, C16H30N2O2S2

Harmonic vibrations (cm^-1): 30, 46, 54, 56, 64, 92, 98, 105, 128, 136, 161, 183, 191, 220, 226, 240, 243, 268, 283, 322, 324, 349, 359, 396, 404, 410, 428, 448, 466, 481, 500, 530, 568, 580, 583, 631, 658, 699, 737, 750, 754, 765, 784, 814, 837, 856, 876, 878, 889, 894, 915, 928, 935, 949, 960, 992, 992, 1012, 1029, 1035, 1042, 1050, 1075, 1082, 1088, 1092, 1106, 1121, 1124, 1128, 1139, 1140, 1144, 1159, 1171, 1184, 1209, 1217, 1235, 1248, 1259, 1267, 1272, 1277, 1294, 1297, 1304, 1320, 1324, 1328, 1345, 1352, 1368, 1372, 1374, 1378, 1384, 1388, 1390, 1392, 1394, 1400, 1402, 1407, 1419, 1426, 1458, 1470, 1480, 1485, 1488, 1490, 1494, 1498, 1498, 1501, 1503, 1506, 1516, 1520, 2705, 2988, 2997, 3008, 3009, 3018, 3019, 3022, 3024, 3026, 3028, 3038, 3040, 3042, 3050, 3057, 3061, 3065, 3072, 3073, 3073, 3077, 3080, 3082, 3085, 3089, 3142, 3152, 3473, 3509
Zero-point energy: 289.4 kcal/mol
Entropy at 298.15 K (vibrations below 60 cm^-1 counted as 60): 646.4 J/(mol K)
Rotational constants (GHz): 0.319, 0.175, 0.134

## S[C@H](O[C@H]1CSCN1)O[C@H]1CCCCC[C@@H]2CCNCC[C@H]21, C16H30N2O2S2

Harmonic vibrations (cm^-1): 16, 26, 38, 52, 59, 70, 80, 91, 104, 143, 168, 173, 196, 218, 228, 252, 260, 272, 293, 304, 317, 340, 362, 376, 399, 403, 428, 444, 476, 505, 511, 529, 547, 551, 624, 658, 707, 712, 731, 739, 759, 766, 793, 809, 815, 841, 854, 867, 881, 900, 913, 917, 940, 949, 968, 972, 982, 1004, 1008, 1030, 1037, 1047, 1053, 1056, 1078, 1088, 1096, 1115, 1121, 1128, 1134, 1137, 1142, 1161, 1168, 1182, 1198, 1215, 1225, 1235, 1245, 1256, 1267, 1272, 1287, 1292, 1302, 1303, 1318, 1329, 1335, 1336, 1344, 1350, 1367, 1379, 1387, 1390, 1393, 1397, 1400, 1401, 1403, 1408, 1412, 1417, 1436, 1467, 1479, 1485, 1488, 1490, 1493, 1497, 1500, 1509, 1509, 1511, 1524, 1527, 2707, 2949, 3004, 3009, 3011, 3012, 3016, 3024, 3032, 3035, 3039, 3041, 3051, 3056, 3060, 3066, 3068, 3072, 3074, 3075, 3076, 3081, 3085, 3098, 3101, 3114, 3140, 3151, 3509, 3549
Zero-point energy: 289.1 kcal/mol
Entropy at 298.15 K (vibrations below 60 cm^-1 counted as 60): 653.4 J/(mol K)
Rotational constants (GHz): 0.306, 0.150, 0.144

## S[C@H](O[C@H]1CSCN1)O[C@@H]1CCCCC[C@H]2CCNCC[C@@H]21, C16H30N2O2S2

Harmonic vibrations (cm^-1): 12, 25, 34, 57, 71, 82, 87, 116, 139, 166, 173, 182, 187, 227, 233, 247, 257, 267, 282, 311, 336, 343, 362, 386, 404, 414, 427, 448, 480, 488, 517, 523, 531, 564, 614, 664, 692, 717, 726, 743, 754, 792, 799, 816, 826, 835, 861, 878, 892, 907, 918, 922, 932, 949, 956, 974, 991, 997, 1005, 1025, 1035, 1040, 1042, 1065, 1072, 1089, 1102, 1106, 1116, 1130, 1138, 1158, 1161, 1172, 1174, 1178, 1195, 1204, 1229, 1235, 1248, 1260, 1262, 1275, 1276, 1290, 1299, 1305, 1316, 1318, 1336, 1346, 1355, 1370, 1372, 1374, 1377, 1381, 1390, 1392, 1395, 1399, 1406, 1411, 1420, 1425, 1435, 1446, 1475, 1482, 1483, 1488, 1496, 1500, 1504, 1506, 1509, 1515, 1516, 1523, 2706, 2960, 2968, 3008, 3009, 3012, 3017, 3018, 3024, 3029, 3034, 3038, 3047, 3054, 3056, 3059, 3064, 3065, 3070, 3073, 3081, 3088, 3090, 3093, 3102, 3105, 3110, 3153, 3559, 3560
Zero-point energy: 289.2 kcal/mol
Entropy at 298.15 K (vibrations below 60 cm^-1 counted as 60): 642.9 J/(mol K)
Rotational constants (GHz): 0.332, 0.168, 0.132